Calculated vibrations of C#CCC[C@H](C)OC(=O)CNC(C)=O, C10H15NO3 (isolated molecules, harmonic)

Frequencies (harmonic, cm-1): 17, 30, 35, 48, 71, 78, 99, 110, 171, 175, 199, 224, 241, 277, 316, 335, 383, 428, 452, 465, 506, 572, 598, 627, 641, 647, 655, 717, 799, 844, 890, 942, 963, 987, 998, 1017, 1025, 1048, 1062, 1108, 1139, 1169, 1183, 1228, 1243, 1246, 1278, 1282, 1342, 1364, 1385, 1403, 1415, 1422, 1427, 1480, 1482, 1487, 1491, 1498, 1501, 1511, 1554, 1740, 1789, 2175, 3045, 3049, 3055, 3058, 3060, 3088, 3089, 3098, 3106, 3126, 3143, 3145, 3150, 3463, 3636
Zero-point energy: 150.6 kcal/mol
Entropy at 298.15 K (vibrations below 60 cm^-1 counted as 60): 545.9 J/(mol K)
Rotational constants (GHz): 1.220, 0.278, 0.261